Calculated positions (Å), molecules relaxed and distorted. Atoms in the order of the SMILES, hydrogens last

NC(N)CCO

4.722 eV higher:
atom x y z
N1 -1.240 0.554 -0.730
C2 -0.556 -0.570 0.134
N3 -0.801 -1.928 -0.683
C4 0.826 -0.430 0.325
C5 1.165 0.910 1.105
O6 0.975 2.219 0.440
H7 -2.055 0.507 -0.816
H8 -0.857 0.618 -1.685
H9 -1.051 -0.576 1.039
H10 -0.318 -1.872 -1.567
H11 -1.632 -2.000 -0.731
H12 1.340 -1.136 0.803
H13 1.514 -0.239 -0.769
H14 0.615 0.897 1.991
H15 2.245 1.048 1.319
H16 -0.108 2.118 0.106

Relaxed:
atom x y z
N1 -1.182 0.579 -0.692
C2 -0.581 -0.565 0.010
N3 -0.738 -1.868 -0.615
C4 0.899 -0.298 0.235
C5 1.182 0.950 1.058
O6 0.879 2.152 0.381
H7 -2.182 0.457 -0.774
H8 -0.813 0.631 -1.635
H9 -1.079 -0.616 0.981
H10 -0.252 -1.894 -1.504
H11 -1.712 -2.069 -0.799
H12 1.320 -1.167 0.740
H13 1.400 -0.207 -0.735
H14 0.632 0.888 2.005
H15 2.243 0.992 1.300
H16 -0.019 2.036 0.041

COC/C=C/[C@H](O)SC

3.569 eV higher:
atom x y z
C1 0.331 0.094 2.672
O2 -0.441 1.361 2.496
C3 -0.128 2.009 1.310
C4 -0.526 1.167 -0.017
C5 0.451 0.889 -0.891
C6 0.092 0.085 -2.102
O7 -1.560 -0.072 -2.185
S8 0.794 -1.571 -2.435
C9 0.179 -2.298 -0.892
H10 1.441 0.113 2.574
H11 0.008 -0.333 3.732
H12 -0.099 -0.695 1.938
H13 1.105 2.077 1.227
H14 -0.622 2.950 1.218
H15 -1.571 0.861 0.023
H16 1.419 1.119 -0.855
H17 0.220 0.688 -3.126
H18 -1.892 -0.624 -2.911
H19 0.449 -3.485 -1.009
H20 -0.768 -2.134 -0.538
H21 0.922 -1.837 0.169

Relaxed:
atom x y z
C1 0.275 0.056 2.658
O2 -0.428 1.262 2.459
C3 -0.074 1.899 1.246
C4 -0.512 1.137 0.034
C5 0.315 0.805 -0.956
C6 -0.094 0.078 -2.193
O7 -1.490 -0.099 -2.194
S8 0.800 -1.500 -2.375
C9 0.333 -2.291 -0.825
H10 1.357 0.218 2.601
H11 0.021 -0.301 3.652
H12 -0.003 -0.701 1.921
H13 1.008 2.072 1.210
H14 -0.575 2.867 1.278
H15 -1.560 0.870 -0.028
H16 1.368 1.059 -0.902
H17 0.233 0.640 -3.074
H18 -1.702 -0.673 -2.934
H19 0.576 -3.346 -0.925
H20 -0.736 -2.182 -0.662
H21 0.883 -1.868 0.012

N#Cc1ccc(CNC(=O)CCN)cc1

0.589 eV higher:
atom x y z
N1 -2.896 1.571 5.461
C2 -2.436 1.005 4.534
C3 -1.806 0.364 3.471
C4 -2.134 0.642 2.127
C5 -1.515 -0.002 1.079
C6 -0.564 -0.989 1.363
C7 0.099 -1.671 0.214
N8 1.095 -0.836 -0.481
C9 0.758 -0.099 -1.544
O10 -0.422 -0.097 -1.993
C11 1.777 0.832 -2.087
C12 1.420 1.374 -3.464
N13 1.353 0.211 -4.367
C14 -0.273 -1.307 2.672
C15 -0.815 -0.652 3.720
H16 -2.892 1.418 1.976
H17 -1.760 0.173 0.069
H18 0.658 -2.589 0.544
H19 -0.642 -2.022 -0.533
H20 1.988 -0.726 -0.120
H21 2.749 0.290 -2.125
H22 1.906 1.651 -1.365
H23 0.488 1.961 -3.378
H24 2.208 1.998 -3.771
H25 1.302 0.576 -5.382
H26 0.442 -0.246 -4.228
H27 0.545 -2.081 2.888
H28 -0.589 -0.896 4.754

Relaxed:
atom x y z
N1 -2.923 1.590 5.437
C2 -2.414 1.033 4.557
C3 -1.783 0.344 3.468
C4 -2.130 0.655 2.151
C5 -1.520 -0.015 1.102
C6 -0.561 -0.999 1.353
C7 0.115 -1.702 0.204
N8 1.064 -0.855 -0.496
C9 0.692 -0.072 -1.542
O10 -0.441 -0.097 -2.001
C11 1.778 0.834 -2.083
C12 1.434 1.358 -3.464
N13 1.334 0.245 -4.404
C14 -0.226 -1.304 2.671
C15 -0.830 -0.640 3.730
H16 -2.874 1.414 1.961
H17 -1.781 0.218 0.078
H18 0.640 -2.585 0.562
H19 -0.625 -2.015 -0.530
H20 1.980 -0.727 -0.107
H21 2.722 0.289 -2.117
H22 1.894 1.664 -1.381
H23 0.520 1.955 -3.399
H24 2.237 2.015 -3.794
H25 1.291 0.592 -5.351
H26 0.466 -0.246 -4.232
H27 0.511 -2.071 2.873
H28 -0.571 -0.877 4.752

CC(C)C(=O)CCC(=O)c1ccc(F)cc1

Relaxed:
atom x y z
C1 -3.458 1.989 -0.179
C2 -2.392 1.849 0.891
C3 -2.408 3.031 1.864
C4 -1.011 1.717 0.285
O5 -0.798 1.897 -0.895
C6 0.133 1.380 1.226
C7 1.168 0.518 0.529
C8 0.582 -0.827 0.150
O9 -0.566 -1.103 0.437
C10 1.443 -1.803 -0.578
C11 0.895 -3.039 -0.930
C12 1.653 -3.981 -1.605
C13 2.966 -3.667 -1.919
F14 3.705 -4.574 -2.569
C15 3.541 -2.454 -1.589
C16 2.766 -1.519 -0.915
H17 -3.292 2.890 -0.768
H18 -3.442 1.142 -0.861
H19 -4.445 2.052 0.279
H20 -2.555 0.929 1.461
H21 -2.232 3.964 1.327
H22 -1.651 2.935 2.641
H23 -3.380 3.101 2.350
H24 0.589 2.321 1.542
H25 -0.251 0.885 2.117
H26 1.512 1.013 -0.381
H27 2.043 0.359 1.162
H28 -0.133 -3.242 -0.665
H29 1.251 -4.942 -1.888
H30 4.567 -2.256 -1.860
H31 3.204 -0.566 -0.656

0.418 eV higher:
atom x y z
C1 -3.458 1.982 -0.189
C2 -2.371 1.889 0.919
C3 -2.419 3.030 1.856
C4 -1.033 1.676 0.296
O5 -0.827 1.896 -0.920
C6 0.118 1.378 1.242
C7 1.141 0.503 0.539
C8 0.586 -0.830 0.127
O9 -0.561 -1.118 0.437
C10 1.411 -1.808 -0.593
C11 0.903 -3.021 -0.936
C12 1.651 -3.970 -1.629
C13 2.963 -3.637 -1.925
F14 3.696 -4.590 -2.541
C15 3.557 -2.401 -1.599
C16 2.777 -1.515 -0.911
H17 -3.308 2.878 -0.768
H18 -3.413 1.154 -0.880
H19 -4.450 2.044 0.273
H20 -2.563 0.945 1.455
H21 -2.200 3.970 1.318
H22 -1.671 2.946 2.658
H23 -3.391 3.075 2.378
H24 0.550 2.299 1.556
H25 -0.286 0.935 2.124
H26 1.515 1.026 -0.364
H27 2.050 0.345 1.164
H28 -0.135 -3.241 -0.679
H29 1.251 -4.933 -1.929
H30 4.548 -2.271 -1.874
H31 3.209 -0.539 -0.648